Enthalpies of isomers (calculated, isolated molecules, 298.15 K)

C6H6F3N3 (±2 kJ/mol)

isomer	enthalpy above the lowest of these (kJ/mol)
NCc1nnc(F)cc1C(F)F	98
CN(c1cncnc1)C(F)(F)F	0

C12H21NO3 (±1.1 kJ/mol)

isomer	enthalpy above the lowest of these (kJ/mol)
COC(=O)N(C(C)=O)[C@]1(C)CC[C@@H](C)[C@H]1C	7
COC(=O)N(C(C)=O)[C@]1(C)CC[C@@H](C)[C@@H]1C	3
COC(=O)N(C(C)=O)[C@]1(C)CC[C@H](C)[C@H]1C	1
COC(=O)N(C(C)=O)[C@]1(C)CC[C@H](C)[C@@H]1C	0

C10H8N2O2 (±1 kJ/mol)

isomer	enthalpy above the lowest of these (kJ/mol)
N#C[C@H]1COC(=O)[C@H]1c1ccncc1	5
N#C[C@H]1COC(=O)[C@@H]1c1ccncc1	0

C9H16O2 (±0.9 kJ/mol)

isomer	enthalpy above the lowest of these (kJ/mol)
C=C[C@H](CO)O/C=C/C(C)C	2
C=C[C@H](CO)O/C=C\C(C)C	0

C10H10F3N5O (±3 kJ/mol)

isomer	enthalpy above the lowest of these (kJ/mol)
COc1cccc(C(F)(F)F)c1Nc1nnnn1C	124
C[C@]1(C(=O)N(C#N)c2c[nH]cn2)[C@H](C(F)F)[C@@]1(N)F	81
CC(=O)Nc1c(C(F)(F)F)ccc2[nH]nc(NN)c12	0

C11H11ClN6O (±1.2 kJ/mol)

isomer	enthalpy above the lowest of these (kJ/mol)
CNc1ccc(/C(Cl)=C\n2cnnn2)cc1/C=N\O	25
CNc1ccc(/C(Cl)=C/n2cnnn2)cc1/C=N\O	23
CNc1ccc(/C(Cl)=C\n2cnnn2)cc1/C=N/O	3
CNc1ccc(/C(Cl)=C/n2cnnn2)cc1/C=N/O	0